Geometry (computed, gas phase, Å, at the energy minimum)

Cc1nc2cccc(Br)c2s1, C8H6BrNS

Rotational constants (GHz): 1.188, 0.528, 0.366

17
Cc1nc2cccc(Br)c2s1 C8H6BrNS
H -1.92 0.65 1.87
H -3.72 -0.32 0.44
Br -0.64 -1.69 -3.25
N 0.71 0.67 1.15
C -2.39 -0.91 -1.14
C 3.15 0.93 0.95
C -2.69 -0.34 0.11
C -0.07 -0.40 -0.79
H 3.82 0.07 1.03
C -1.08 -0.94 -1.58
H 3.04 1.39 1.93
C -0.38 0.17 0.46
S 1.63 -0.30 -1.07
C 1.80 0.50 0.48
H 3.59 1.64 0.26
H -3.17 -1.32 -1.75
C -1.70 0.20 0.91

C=C(C)C[C@@H](CN)OC(C)=O, C8H15NO2

Rotational constants (GHz): 1.242, 0.908, 0.658

26
C=C(C)C[C@@H](CN)OC(C)=O C8H15NO2
H -2.65 -0.15 3.23
H 2.69 -0.36 -2.27
H -1.52 -1.80 1.99
O -0.10 0.89 0.70
H -0.31 -0.74 2.72
C -1.14 -0.78 2.01
H 2.89 -0.30 -0.43
C -0.61 -0.46 0.63
H 0.15 3.67 -1.00
C -0.31 1.69 -0.36
H -0.03 -2.55 -2.27
H -0.71 -0.93 -2.30
C 0.38 3.01 -0.16
C 2.29 -0.56 -1.29
C 0.22 -1.49 -2.31
H 0.13 -2.41 0.26
H -1.43 -0.47 -0.09
C 0.52 -1.39 0.23
N -2.25 0.11 2.35
H 1.31 -1.31 0.97
O -0.95 1.38 -1.33
H 0.06 3.46 0.77
C 1.08 -1.12 -1.14
H -1.90 1.06 2.45
H 0.73 -1.29 -3.25
H 1.45 2.85 -0.11

N#CC/C=C/c1cccc(CO)c1, C11H11NO

Rotational constants (GHz): 1.561, 0.369, 0.302

24
N#CC/C=C/c1cccc(CO)c1 C11H11NO
C -3.68 -1.04 0.26
C -2.19 -0.82 0.19
C 1.61 2.19 -0.65
O 2.80 -2.06 1.23
C 0.25 1.88 -0.58
C -1.62 0.33 -0.17
H -2.25 1.17 -0.43
C 0.79 -0.38 0.00
H 1.92 3.19 -0.90
H 0.50 -1.39 0.26
C 2.15 -0.09 -0.07
H 3.28 -1.79 -0.70
H -1.60 -1.68 0.46
H 4.14 -0.71 0.38
C -4.46 0.13 -0.11
N -5.07 1.08 -0.39
C 3.17 -1.17 0.18
C -0.17 0.60 -0.24
H -0.49 2.65 -0.77
H 2.68 -1.54 2.02
H -3.97 -1.35 1.26
C 2.55 1.21 -0.39
H -3.96 -1.86 -0.41
H 3.61 1.44 -0.44

CSC(C)(C)c1ccc2nnccc2c1CN, C13H17N3S

Rotational constants (GHz): 0.800, 0.306, 0.261

34
CSC(C)(C)c1ccc2nnccc2c1CN C13H17N3S
H 1.15 -0.95 3.38
C 1.19 0.02 1.59
C -1.50 3.15 2.60
N -2.43 3.20 0.51
C 2.41 -0.61 -1.46
H 2.47 0.24 -2.14
C 0.95 -1.04 -1.34
H -1.21 -3.26 -1.24
H -0.99 -3.72 0.46
C -0.65 1.59 1.02
C -0.90 0.68 -1.59
H -1.42 -2.05 0.05
S 0.91 -2.55 -0.29
C 0.50 -1.46 -2.75
H -0.53 -1.78 -2.78
C 0.08 0.08 -0.74
N 0.49 -0.71 2.65
C -1.60 2.18 0.15
C -0.85 -2.92 -0.27
C -0.64 2.13 2.32
H 2.85 -0.31 -0.51
H 1.70 0.87 2.04
C 0.21 0.54 0.57
H 0.16 -1.58 2.27
C -1.71 1.70 -1.17
H 1.13 -2.28 -3.07
H 0.01 1.73 3.08
H -1.01 0.33 -2.60
H 3.00 -1.43 -1.87
H 1.96 -0.59 1.11
H 0.63 -0.63 -3.45
H -2.44 2.15 -1.83
N -2.38 3.68 1.71
H -1.54 3.60 3.58

O/N=C/c1cccc(F)c1, C7H6FNO

Rotational constants (GHz): 3.462, 0.690, 0.575

16
O/N=C/c1cccc(F)c1 C7H6FNO
H -1.50 -1.48 -2.23
H 0.95 -0.64 1.98
C 0.41 -0.81 1.06
O 0.91 3.75 0.33
H 0.69 4.41 -0.32
F 0.25 -3.08 1.58
C -0.55 -0.01 -1.01
C 0.60 1.59 0.55
C -0.01 -2.08 0.73
H -1.02 -3.36 -0.66
H -0.75 0.81 -1.68
C -0.96 -1.29 -1.31
H 1.13 1.73 1.49
C 0.15 0.24 0.18
N 0.39 2.58 -0.22
C -0.70 -2.35 -0.44

CC#C[C@@H]1C=CCC[C@@H]1c1ccncc1, C14H15N

Rotational constants (GHz): 0.827, 0.466, 0.357

30
CC#C[C@@H]1C=CCC[C@@H]1c1ccncc1 C14H15N
N 3.35 0.52 -2.15
C -0.79 -1.38 2.63
C 0.19 -1.04 0.36
C 2.83 -0.70 -2.33
H -0.97 -0.91 3.60
C -2.29 -1.28 0.63
C -1.56 1.82 -0.82
H 3.24 -1.27 -3.16
C 0.18 -0.55 1.81
C 1.82 -1.23 -1.54
H -1.23 -1.33 -1.22
C -1.39 0.64 -0.59
H -3.27 -1.40 0.18
H 1.50 1.42 0.51
H -2.30 3.73 -0.32
C 1.85 0.78 -0.29
H -0.79 3.73 -1.22
H 0.31 -2.13 0.38
H -0.36 -2.36 2.84
H 1.19 -0.60 2.23
C -1.19 -0.77 -0.28
H -0.13 0.50 1.83
H 1.45 -2.23 -1.74
H 3.29 2.21 -0.99
H -2.94 -1.94 2.50
C 1.31 -0.49 -0.48
C 2.86 1.23 -1.13
H -2.30 3.37 -2.04
C -2.10 -1.56 1.92
C -1.75 3.23 -1.11